# Conformers (computed, gas phase, atoms numbered as in the SMILES, hydrogens last, ±0.4 kJ/mol)

## O=C(CB(O)O)[C@@H](O)Cl

conformer,shape,ΔE (kJ/mol)
1,O1-C2-C3-B4 -51°; C2-C3-B4-O5 -150°; C3-B4-O5-H12 -178°; C3-B4-O6-H13 -2°; O1-C2-C7-O8 -13°; hydrogen bond O6-H···O1 2.06 Å; hydrogen bond O8-H···O1 2.05 Å,0.00
2,O1-C2-C3-B4 42°; C2-C3-B4-O5 -28°; C3-B4-O5-H12 3°; C3-B4-O6-H13 177°; O1-C2-C7-O8 -13°; hydrogen bond O5-H···O1 2.01 Å; hydrogen bond O8-H···O1 2.06 Å,1.04
3,O1-C2-C3-B4 -58°; C2-C3-B4-O5 -145°; C3-B4-O5-H12 5°; C3-B4-O6-H13 -3°; O1-C2-C7-O8 -11°; hydrogen bond O6-H···O1 2.10 Å; hydrogen bond O8-H···O1 2.05 Å,11.92

## O=C(CB(O)O)[C@@H](O)S

conformer,shape,ΔE (kJ/mol)
1,O1-C2-C3-B4 -45°; C2-C3-B4-O5 27°; C3-B4-O5-H12 -2°; C3-B4-O6-H13 -178°; O1-C2-C7-O8 -18°; hydrogen bond O5-H···O1 2.01 Å; hydrogen bond O8-H···O1 2.09 Å,0.00
2,O1-C2-C3-B4 -54°; C2-C3-B4-O5 -148°; C3-B4-O5-H12 5°; C3-B4-O6-H13 -3°; O1-C2-C7-O8 -14°; hydrogen bond O6-H···O1 2.06 Å; hydrogen bond O8-H···O1 2.06 Å,11.42